## Conformers of C=C(/C=C/c1ccccc1)CC(=O)O (calculated, isolated molecules, atoms numbered as in the SMILES, hydrogens last, ±0.004 eV)

conformer  shape                                                                                              ΔE (eV)
1          C1-C2-C3-C4 179°; C3-C4-C5-C6 9°; C1-C2-C11-C12 114°; C2-C11-C12-O13 121°; C11-C12-O14-H26 180°    0.000
2          C1-C2-C3-C4 179°; C3-C4-C5-C6 175°; C1-C2-C11-C12 110°; C2-C11-C12-O13 -34°; C11-C12-O14-H26 177°  0.025
3          C1-C2-C3-C4 -178°; C3-C4-C5-C6 174°; C1-C2-C11-C12 -8°; C2-C11-C12-O13 87°; C11-C12-O14-H26 178°   0.055
4          C1-C2-C3-C4 -177°; C3-C4-C5-C6 12°; C1-C2-C11-C12 108°; C2-C11-C12-O13 139°; C11-C12-O14-H26 7°    0.103
5          C1-C2-C3-C4 37°; C3-C4-C5-C6 -165°; C1-C2-C11-C12 116°; C2-C11-C12-O13 1°; C11-C12-O14-H26 -180°   0.123